# Calculated conformers of O=C(Nc1cccnc1)[C@@H]1OCCC[C@@H]1C(F)(F)F (gas phase, atoms numbered as in the SMILES, hydrogens last, machine-learned potential, ±0.4 kJ/mol)

| conformer | shape | ΔE (kJ/mol) |
| --- | --- | --- |
| 1 | O1-C2-N3-C4 -1°; C2-N3-C4-C5 177°; O1-C2-C10-O11 -172°; C14-C15-C16-F17 -64°; C2 on C10 equatorial; C16 on C15 axial; hydrogen bond N3-H···O11 2.04 Å | 0.0 |
| 2 | O1-C2-N3-C4 5°; C2-N3-C4-C5 -8°; O1-C2-C10-O11 52°; C14-C15-C16-F17 -56°; C2 on C10 axial; C16 on C15 equatorial | 11.0 |
| 3 | O1-C2-N3-C4 4°; C2-N3-C4-C5 -2°; O1-C2-C10-O11 55°; C14-C15-C16-F17 65°; C2 on C10 axial; C16 on C15 equatorial | 11.1 |
| 4 | O1-C2-N3-C4 0°; C2-N3-C4-C5 -6°; O1-C2-C10-O11 -174°; C14-C15-C16-F17 -57°; hydrogen bond N3-H···O11 2.02 Å | 15.2 |
| 5 | O1-C2-N3-C4 -3°; C2-N3-C4-C5 -3°; O1-C2-C10-O11 -164°; C14-C15-C16-F17 53°; hydrogen bond N3-H···O11 2.07 Å | 15.7 |